## Computed vibrations (isolated molecules, harmonic)

### F[C@H](COc1ccccc1)C(F)(F)F, C9H8F4O

Harmonic vibrations (cm^-1): 31, 36, 63, 92, 125, 195, 220, 238, 251, 330, 402, 419, 460, 504, 514, 550, 585, 620, 624, 702, 713, 765, 821, 831, 900, 907, 946, 979, 999, 1015, 1045, 1094, 1107, 1136, 1159, 1172, 1188, 1197, 1233, 1279, 1287, 1316, 1330, 1359, 1361, 1420, 1459, 1493, 1509, 1536, 1640, 1654, 3029, 3083, 3105, 3187, 3195, 3207, 3214, 3220
Zero-point energy: 419 kJ/mol
Entropy at 298.15 K (vibrations below 60 cm^-1 counted as 60): 465.3 J/(mol K)
Rotational constants (GHz): 1.925, 0.278, 0.261

### F[C@H](C[SiH3])Cc1ccccc1, C9H13FSi

Harmonic vibrations (cm^-1): 25, 65, 90, 108, 144, 169, 246, 295, 366, 398, 412, 468, 490, 534, 605, 628, 655, 713, 758, 773, 809, 837, 862, 905, 934, 947, 949, 965, 973, 990, 1007, 1020, 1028, 1052, 1103, 1118, 1159, 1174, 1203, 1215, 1231, 1253, 1332, 1352, 1368, 1387, 1408, 1461, 1478, 1489, 1535, 1632, 1655, 2243, 2255, 2262, 3039, 3042, 3054, 3094, 3095, 3174, 3183, 3192, 3201, 3209
Zero-point energy: 507 kJ/mol
Entropy at 298.15 K (vibrations below 60 cm^-1 counted as 60): 441.5 J/(mol K)
Rotational constants (GHz): 1.436, 0.633, 0.498